A relaxed molecule, calculated positions (Å). Atoms in the order of the SMILES, hydrogens last

C=C(/C=C/S)C(=O)OC:

Angles: C1–C2–C3 120°, C1–C2–C6 119°, C3–C2–C6 120°, C2–C3–C4 128°, C3–C4–S5 121°, C2–C6–O7 125°, C2–C6–O8 112°, O7–C6–O8 122°, C6–O8–C9 114°

atom x y z
C1 -0.589 1.567 1.362
C2 -0.226 0.400 0.802
C3 -0.068 -0.793 1.629
C4 0.295 -2.020 1.231
S5 0.474 -3.325 2.387
C6 -0.006 0.331 -0.674
O7 0.207 -0.680 -1.298
O8 -0.073 1.537 -1.259
C9 0.112 1.512 -2.678
H10 -0.764 1.626 2.427
H11 -0.718 2.459 0.773
H12 -0.272 -0.629 2.683
H13 0.503 -2.244 0.198
H14 0.656 -4.294 1.488
H15 0.043 2.545 -2.996
H16 -0.661 0.911 -3.149
H17 1.085 1.097 -2.925